**Isomers, calculated (gas phase, 298.15 K)**

**C4H5ClO (±0.3 kcal/mol)**

| isomer | enthalpy above the lowest of these (kcal/mol) |
| --- | --- |
| C#C[C@H](Cl)CO | 25.3 |
| C#CC[C@H](O)Cl | 19.2 |
| CC(=C=O)CCl | 0.0 |

**C5H9ClN2O2 (±0.2 kcal/mol)**

| isomer | enthalpy above the lowest of these (kcal/mol) |
| --- | --- |
| CN(C)/C=N\OC(=O)CCl | 3.0 |
| CN(C)/C=N/OC(=O)CCl | 0.0 |

**C3H5ClO (±0.15 kcal/mol)**

| isomer | enthalpy above the lowest of these (kcal/mol) |
| --- | --- |
| O/C=C/CCl | 0.3 |
| O/C=C\CCl | 0.0 |

**C6H11NO4 (±0.5 kcal/mol)**

| isomer | enthalpy above the lowest of these (kcal/mol) |
| --- | --- |
| CC(=O)CCCCO[N+](=O)[O-] | 113.4 |
| COC(=O)CCCCON=O | 82.8 |
| COC(=O)CCCC[N+](=O)[O-] | 80.2 |
| CC(=O)OCCCC[N+](=O)[O-] | 77.3 |
| O=CC[C@H](O)C(=O)NCCO | 25.9 |
| COC(=O)C[C@H](CN)C(=O)O | 9.1 |
| NCC[C@H](CC(=O)O)C(=O)O | 0.2 |
| NC(=O)[C@H](CCCO)C(=O)O | 0.0 |